**Bond dissociation enthalpy by substituent, calculated (isolated molecules, 298.15 K, from a machine-learned potential, ±2 kJ/mol)**

substituent: molecule, product, bond dissociation enthalpy (kJ/mol)
phenoxy: CSCCOc1ccccc1, CSC[CH]Oc1ccccc1 + [H], 395.1
propargyl: C#CCCCSC, C#CC[CH]CSC + [H], 413.7
carboxymethyl: CSCCCC(=O)O, CSC[CH]CC(=O)O + [H], 411.8
carboxy: CSCCC(=O)O, CSC[CH]C(=O)O + [H], 385.5
isopropyl: CSCCC(C)C, CSC[CH]C(C)C + [H], 409.1